**Computed conformers (gas phase, atoms numbered as in the SMILES, hydrogens last, ±0.4 kJ/mol)**

CC(=O)NC#C[C@@H]1C[C@@H]2SCOC[C@H]2[C@@H](CCO)S1:

| conformer | shape | relative energy (kJ/mol) |
| --- | --- | --- |
| 1 | C1-C2-N4-C5 -1°; C14-C15-C16-C17 -177°; C15-C16-C17-O18 170°; C16-C17-O18-H38 174°; C6 on C7 equatorial; S10 on C9 equatorial; C13 on C14 equatorial; C16 on C15 axial; C8 on C9 equatorial; C15 on C14 equatorial | 0.0 |
| 2 | C1-C2-N4-C5 0°; C14-C15-C16-C17 -110°; C15-C16-C17-O18 178°; C16-C17-O18-H38 176°; C6 on C7 equatorial; S10 on C9 equatorial; C13 on C14 equatorial; C16 on C15 axial; C8 on C9 equatorial; C15 on C14 equatorial | 8.5 |
| 3 | C1-C2-N4-C5 -1°; C14-C15-C16-C17 80°; C15-C16-C17-O18 -69°; C16-C17-O18-H38 -172°; C6 on C7 equatorial; S10 on C9 equatorial; C13 on C14 equatorial; C16 on C15 axial; C8 on C9 equatorial; C15 on C14 equatorial | 9.3 |
| 4 | C1-C2-N4-C5 -179°; C14-C15-C16-C17 -176°; C15-C16-C17-O18 175°; C16-C17-O18-H38 -65°; C6 on C7 equatorial; S10 on C9 equatorial; C13 on C14 equatorial; C16 on C15 axial; C8 on C9 equatorial; C15 on C14 equatorial | 11.8 |
| 5 | C1-C2-N4-C5 177°; C14-C15-C16-C17 -170°; C15-C16-C17-O18 173°; C16-C17-O18-H38 74°; C6 on C7 equatorial; S10 on C9 equatorial; C13 on C14 equatorial; C16 on C15 axial; C8 on C9 equatorial; C15 on C14 equatorial | 11.9 |

CC(=O)NC#C[C@@H]1C[C@@H]2SCOC[C@H]2[C@H](CCO)S1:

| conformer | shape | relative energy (kJ/mol) |
| --- | --- | --- |
| 1 | C1-C2-N4-C5 -1°; C14-C15-C16-C17 176°; C15-C16-C17-O18 -61°; C16-C17-O18-H38 173°; C6 on C7 equatorial; S10 on C9 equatorial; C13 on C14 equatorial; C16 on C15 equatorial; C8 on C9 equatorial; C15 on C14 equatorial | 0.0 |
| 2 | C1-C2-N4-C5 -1°; C14-C15-C16-C17 177°; C15-C16-C17-O18 -61°; C16-C17-O18-H38 171°; C6 on C7 equatorial; S10 on C9 equatorial; C13 on C14 equatorial; C16 on C15 equatorial; C8 on C9 equatorial; C15 on C14 equatorial | 0.6 |
| 3 | C1-C2-N4-C5 -1°; C14-C15-C16-C17 -51°; C15-C16-C17-O18 -71°; C16-C17-O18-H38 59°; C6 on C7 equatorial; S10 on C9 equatorial; C13 on C14 equatorial; C16 on C15 equatorial; C8 on C9 equatorial; C15 on C14 equatorial | 2.8 |
| 4 | C1-C2-N4-C5 0°; C14-C15-C16-C17 -177°; C15-C16-C17-O18 -168°; C16-C17-O18-H38 -173°; C6 on C7 equatorial; S10 on C9 equatorial; C13 on C14 equatorial; C16 on C15 equatorial; C8 on C9 equatorial; C15 on C14 equatorial | 4.4 |
| 5 | C1-C2-N4-C5 0°; C14-C15-C16-C17 -56°; C15-C16-C17-O18 180°; C16-C17-O18-H38 178°; C6 on C7 equatorial; S10 on C9 equatorial; C13 on C14 equatorial; C16 on C15 equatorial; C8 on C9 equatorial; C15 on C14 equatorial | 5.7 |

CC(=O)NC#C[C@@H]1C[C@H]2SCOC[C@@H]2[C@@H](CCO)S1:

| conformer | shape | relative energy (kJ/mol) |
| --- | --- | --- |
| 1 | C1-C2-N4-C5 -1°; C14-C15-C16-C17 -165°; C15-C16-C17-O18 63°; C16-C17-O18-H38 -175° | 0.0 |
| 2 | C1-C2-N4-C5 0°; C14-C15-C16-C17 -162°; C15-C16-C17-O18 62°; C16-C17-O18-H38 73° | 0.6 |
| 3 | C1-C2-N4-C5 -1°; C14-C15-C16-C17 -59°; C15-C16-C17-O18 -60°; C16-C17-O18-H38 -173° | 2.9 |
| 4 | C1-C2-N4-C5 -1°; C14-C15-C16-C17 -162°; C15-C16-C17-O18 -180°; C16-C17-O18-H38 71° | 5.0 |
| 5 | C1-C2-N4-C5 0°; C14-C15-C16-C17 71°; C15-C16-C17-O18 -178°; C16-C17-O18-H38 -177° | 9.8 |

O=CCN(C=O)C[C@@H]1CO1:

| conformer | shape | relative energy (kJ/mol) |
| --- | --- | --- |
| 1 | O1-C2-C3-N4 0°; C2-C3-N4-C5 94°; C3-N4-C5-O6 7°; C3-N4-C7-C8 -68°; N4-C7-C8-C9 148° | 0.0 |
| 2 | O1-C2-C3-N4 -2°; C2-C3-N4-C5 -80°; C3-N4-C5-O6 -5°; C3-N4-C7-C8 -55°; N4-C7-C8-C9 147° | 0.2 |
| 3 | O1-C2-C3-N4 -3°; C2-C3-N4-C5 -91°; C3-N4-C5-O6 -7°; C3-N4-C7-C8 83°; N4-C7-C8-C9 26° | 1.5 |
| 4 | O1-C2-C3-N4 -27°; C2-C3-N4-C5 71°; C3-N4-C5-O6 -174°; C3-N4-C7-C8 73°; N4-C7-C8-C9 30° | 2.5 |
| 5 | O1-C2-C3-N4 141°; C2-C3-N4-C5 97°; C3-N4-C5-O6 -1°; C3-N4-C7-C8 70°; N4-C7-C8-C9 -93° | 6.4 |

19
O=CCN(C=O)C[C@@H]1CO1 conformer 1, 0.0 kJ/mol
O -0.6710 0.8431 -2.4931
C 0.5031 0.7697 -2.2334
C 1.0805 -0.1300 -1.1660
N 0.0772 -0.8969 -0.4732
C -0.1933 -2.1549 -0.9140
O 0.4256 -2.7319 -1.7830
C -0.8067 -0.2189 0.4528
C -0.0810 0.2683 1.6721
C -0.5151 1.4819 2.3585
O 0.6383 1.4980 1.5133
H 1.2477 1.3791 -2.7744
H 1.6468 0.4888 -0.4677
H 1.7707 -0.8236 -1.6482
H -1.0344 -2.6159 -0.3764
H -1.2915 0.6251 -0.0414
H -1.5814 -0.9266 0.7513
H 0.4597 -0.4831 2.2371
H -0.3085 1.6001 3.4134
H -1.3667 2.0277 1.9723

19
O=CCN(C=O)C[C@@H]1CO1 conformer 2, 0.2 kJ/mol
O -1.1811 1.7632 -1.0784
C -1.0276 0.7950 -1.7760
C 0.0929 -0.2093 -1.6052
N 0.9954 0.1231 -0.5342
C 1.9485 1.0600 -0.7761
O 2.1388 1.5775 -1.8567
C 0.7627 -0.4066 0.7924
C -0.6068 -0.0836 1.3182
C -1.2933 -1.0207 2.2024
O -1.6520 -0.9300 0.8208
H -1.7136 0.5770 -2.6126
H -0.3522 -1.1890 -1.4265
H 0.6456 -0.2429 -2.5458
H 2.5525 1.2916 0.1131
H 0.8822 -1.4933 0.7869
H 1.5202 0.0150 1.4545
H -0.8718 0.9656 1.3484
H -2.0402 -0.6498 2.8910
H -0.8001 -1.9430 2.4838

19
O=CCN(C=O)C[C@@H]1CO1 conformer 3, 1.5 kJ/mol
O -2.8542 0.5955 -0.6726
C -2.2462 -0.2227 -1.3148
C -0.7502 -0.4152 -1.2412
N -0.1078 0.5322 -0.3673
C 0.3480 1.6950 -0.9045
O 0.3637 1.9497 -2.0904
C -0.2201 0.3696 1.0641
C 0.7746 -0.6044 1.6438
C 2.0585 -0.8841 1.0097
O 0.9722 -1.8190 0.9211
H -2.7666 -0.9082 -2.0064
H -0.3439 -0.2922 -2.2459
H -0.5382 -1.4340 -0.9131
H 0.7282 2.3903 -0.1416
H -0.0708 1.3415 1.5370
H -1.2344 0.0525 1.3106
H 0.6939 -0.7397 2.7178
H 2.8906 -1.2150 1.6161
H 2.3027 -0.3920 0.0776

19
O=CCN(C=O)C[C@@H]1CO1 conformer 4, 2.5 kJ/mol
O 2.3821 0.1272 0.1318
C 1.7468 1.0869 0.4861
C 0.4174 0.9833 1.2093
N -0.3151 -0.2253 0.9270
C 0.1206 -1.4235 1.4045
O -0.3792 -2.4961 1.1360
C -1.4612 -0.1791 0.0442
C -1.1106 0.0079 -1.4082
C 0.1384 -0.4717 -1.9836
O -0.0474 0.9262 -1.6856
H 2.1341 2.1110 0.3545
H -0.1965 1.8423 0.9470
H 0.6390 1.0611 2.2798
H 0.9778 -1.3182 2.0831
H -2.1128 0.6378 0.3617
H -2.0003 -1.1174 0.1651
H -1.9689 0.1185 -2.0630
H 0.1777 -0.6990 -3.0400
H 0.8580 -0.9718 -1.3497

NS(=O)(=O)CCl:

| conformer | shape | relative energy (kJ/mol) |
| --- | --- | --- |
| 1 | H7-N1-S2-O3 -140°; N1-S2-C5-Cl6 -61° | 0.0 |
| 2 | H7-N1-S2-O3 -180°; N1-S2-C5-Cl6 -55° | 0.8 |
| 3 | H7-N1-S2-O3 -3°; N1-S2-C5-Cl6 179° | 5.2 |

10
NS(=O)(=O)CCl conformer 1, 0.0 kJ/mol
N -1.1364 -0.4143 -0.8335
S -0.4570 0.1679 0.5310
O -0.8956 1.5161 0.6917
O -0.5801 -0.8016 1.5653
C 1.2654 0.2934 0.0948
Cl 1.9648 -1.2665 -0.3218
H -1.4410 -1.3714 -0.7443
H -1.8361 0.2111 -1.2026
H 1.7690 0.6961 0.9693
H 1.3470 0.9690 -0.7499

10
NS(=O)(=O)CCl conformer 2, 0.8 kJ/mol
N 1.3856 0.5938 -0.4018
S 0.1595 -0.4280 -0.6904
O -0.4576 -0.0142 -1.9050
O 0.6590 -1.7423 -0.4893
C -1.0770 -0.1210 0.5651
Cl -0.4180 -0.2616 2.1941
H 1.9017 0.3957 0.4418
H 1.1715 1.5671 -0.5543
H -1.4727 0.8788 0.4182
H -1.8520 -0.8683 0.4216

10
NS(=O)(=O)CCl conformer 3, 5.2 kJ/mol
N -1.0817 -0.8568 -0.5972
S 0.3729 -0.5727 0.1076
O 0.3500 -1.1310 1.4171
O 1.3919 -0.8801 -0.8377
C 0.2830 1.2034 0.2638
Cl 1.7429 1.8191 1.0274
H -1.6864 -1.4027 -0.0016
H -0.9797 -1.2423 -1.5243
H 0.1866 1.6217 -0.7330
H -0.5795 1.4416 0.8779

CC(=O)NCOC(=O)[C@@H](N)c1ccccc1:

| conformer | shape | relative energy (kJ/mol) |
| --- | --- | --- |
| 1 | C1-C2-N4-C5 -167°; C2-N4-C5-O6 74°; N4-C5-O6-C7 64°; C5-O6-C7-O8 10°; O6-C7-C9-N10 -41° | 0.0 |
| 2 | C1-C2-N4-C5 174°; C2-N4-C5-O6 -86°; N4-C5-O6-C7 -67°; C5-O6-C7-O8 -5°; O6-C7-C9-N10 157° | 3.1 |
| 3 | C1-C2-N4-C5 -178°; C2-N4-C5-O6 93°; N4-C5-O6-C7 69°; C5-O6-C7-O8 -4°; O6-C7-C9-N10 159° | 4.1 |
| 4 | C1-C2-N4-C5 -15°; C2-N4-C5-O6 -65°; N4-C5-O6-C7 -63°; C5-O6-C7-O8 -11°; O6-C7-C9-N10 166° | 5.0 |
| 5 | C1-C2-N4-C5 16°; C2-N4-C5-O6 75°; N4-C5-O6-C7 72°; C5-O6-C7-O8 -1°; O6-C7-C9-N10 162° | 11.7 |